Electron affinities of radicals (computed, isolated molecules, 298.15 K, ±0.5 kcal/mol)

| radical | anion | electron affinity (kcal/mol) |
| --- | --- | --- |
| O=CC1CCCC[N]1 | O=CC1CCCC[N-]1 | 30.3 |